Electron affinities of radicals, calculated (isolated molecules, 298.15 K, ±0.4 kcal/mol):

radical: anion; electron affinity (kcal/mol)
[S]C1=CCCC1: [S-]C1=CCCC1; 47.8